Computed reaction energies (isolated molecules, 298.15 K, from a machine-learned potential, ±0.8 kcal/mol)

reaction	type	ΔH (kcal/mol)
O=C(O)N(F)Oc1ccccc1 + chlorine (ClCl) -> O=C(O)N(F)Oc1ccc(Cl)cc1 + hydrogen chloride (Cl)	chlorination of the aromatic ring	-28.1
O=C(O)N(F)Oc1ccccc1 + methanol (CO) -> COC(=O)N(F)Oc1ccccc1 + water (O)	esterification with methanol	-5.1
O=C(O)N(F)Oc1ccccc1 + chlorine (ClCl) -> O=C(O)N(F)Oc1ccccc1Cl + hydrogen chloride (Cl)	chlorination of the aromatic ring	-26.6
O=C(O)N(F)Oc1ccccc1 + methylamine (CN) -> CNC(=O)N(F)Oc1ccccc1 + water (O)	condensation of the acid with methylamine	-11.2
O=C(O)C1CCC(C(F)(F)F)CC1 + chlorine (ClCl) -> O=C(O)C1CCC(C(F)(F)F)C(Cl)C1 + hydrogen chloride (Cl)	chlorination of a saturated carbon	-28.1
O=C(O)C1CCC(C(F)(F)F)CC1 + methane (C) -> CC1CCC(C(F)(F)F)CC1 + formic acid (O=CO)	exchange of groups with methane	8.5
O=C(O)C1CCC(C(F)(F)F)CC1 + chlorine (ClCl) -> O=C(O)C1(Cl)CCC(C(F)(F)F)CC1 + hydrogen chloride (Cl)	chlorination of a saturated carbon	-28.4
O=C(O)C1CCC(C(F)(F)F)CC1 + methane (C) -> CC1CCC(C(=O)O)CC1 + fluoroform (FC(F)F)	exchange of groups with methane	9.4